## Reaction thermochemistry, computed (gas phase, 298.15 K, ±0.7 kcal/mol)

reaction: heat of reaction (kcal/mol)
Oc1cc(Br)ccn1 + nitric acid (O[N+](=O)[O-]) = O=[N+]([O-])c1cnc(O)cc1Br + water (O): -22.0
Oc1cc(Br)ccn1 + nitric acid (O[N+](=O)[O-]) = O=[N+]([O-])c1c(Br)ccnc1O + water (O): -19.4